Computed proton affinity by substituent (gas phase, 298.15 K, machine-learned potential, ±3 kJ/mol)

{"substituent": "vinyl", "molecule": "C=Cc1cccc(C(=O)OCC2CC2)c1", "product": "C=Cc1cccc(C(=O)[OH+]CC2CC2)c1", "proton_affinity_kj_per_mol": 787.5}
{"substituent": "cyano", "molecule": "N#Cc1cccc(C(=O)OCC2CC2)c1", "product": "N#Cc1cccc(C(=O)[OH+]CC2CC2)c1", "proton_affinity_kj_per_mol": 750.9}
{"substituent": "methylsulfonyl", "molecule": "CS(=O)(=O)c1cccc(C(=O)OCC2CC2)c1", "product": "CS(=O)(=O)c1cccc(C(=O)[OH+]CC2CC2)c1", "proton_affinity_kj_per_mol": 768.1}
{"substituent": "chloro", "molecule": "O=C(OCC1CC1)c1cccc(Cl)c1", "product": "O=C([OH+]CC1CC1)c1cccc(Cl)c1", "proton_affinity_kj_per_mol": 770.5}
{"substituent": "ethyl", "molecule": "CCc1cccc(C(=O)OCC2CC2)c1", "product": "CCc1cccc(C(=O)[OH+]CC2CC2)c1", "proton_affinity_kj_per_mol": 792.6}
{"substituent": "hydroxy", "molecule": "O=C(OCC1CC1)c1cccc(O)c1", "product": "O=C([OH+]CC1CC1)c1cccc(O)c1", "proton_affinity_kj_per_mol": 785.2}
{"substituent": "bromo", "molecule": "O=C(OCC1CC1)c1cccc(Br)c1", "product": "O=C([OH+]CC1CC1)c1cccc(Br)c1", "proton_affinity_kj_per_mol": 771.1}
{"substituent": "nitro", "molecule": "O=C(OCC1CC1)c1cccc([N+](=O)[O-])c1", "product": "O=C([OH+]CC1CC1)c1cccc([N+](=O)[O-])c1", "proton_affinity_kj_per_mol": 755.5}